Proton affinities (calculated, gas phase, 298.15 K, ±2 kJ/mol)

**C=Cc1cc(Br)[nH]n1**

{"ion_formed": "C=Cc1cc(Br)[nH][nH+]1", "atom": "N", "proton_affinity_kj_per_mol": 893}

**C=Cc1cc(C(=O)OC)n[nH]1**

{"ion_formed": "C=Cc1cc(C(=O)OC)[nH+][nH]1", "atom": "N", "proton_affinity_kj_per_mol": 910}
{"ion_formed": "C=Cc1cc(C(=[OH+])OC)n[nH]1", "atom": "O", "proton_affinity_kj_per_mol": 885}
{"ion_formed": "C=Cc1cc(C(=O)[OH+]C)n[nH]1", "atom": "O", "proton_affinity_kj_per_mol": 807}

**C=Cc1cc(C(C)(C)C)n[nH]1**

{"ion_formed": "C=Cc1cc(C(C)(C)C)[nH+][nH]1", "atom": "N", "proton_affinity_kj_per_mol": 940}

**C=Cc1cc(C(F)(F)F)[nH]n1**

{"ion_formed": "C=Cc1cc(C(F)(F)F)[nH][nH+]1", "atom": "N", "proton_affinity_kj_per_mol": 869}

**C=Cc1cc(CN)[nH]n1**

{"ion_formed": "C=Cc1cc(CN)[nH][nH+]1", "atom": "N", "proton_affinity_kj_per_mol": 944}
{"ion_formed": "C=Cc1cc(C[NH3+])[nH]n1", "atom": "N", "proton_affinity_kj_per_mol": 885}

**C=Cc1cc(F)n[nH]1**

{"ion_formed": "C=Cc1cc(F)[nH+][nH]1", "atom": "N", "proton_affinity_kj_per_mol": 876}

**C=Cc1cc(N(C)C)n[nH]1**

{"ion_formed": "C=Cc1cc([NH+](C)C)n[nH]1", "atom": "N", "proton_affinity_kj_per_mol": 945}